Calculated conformers (isolated molecules, atoms numbered as in the SMILES, hydrogens last, ±0.1 kcal/mol)

CC(=O)OC[C@@H](C(=O)O)c1ccc(F)cc1

| conformer | shape | relative energy (kcal/mol) |
| --- | --- | --- |
| 1 | C1-C2-O4-C5 180°; C2-O4-C5-C6 80°; O4-C5-C6-C7 63°; C5-C6-C7-O8 38°; C6-C7-O9-H23 -177° | 0.00 |
| 2 | C1-C2-O4-C5 179°; C2-O4-C5-C6 -73°; O4-C5-C6-C7 -171°; C5-C6-C7-O8 27°; C6-C7-O9-H23 -177° | 0.47 |
| 3 | C1-C2-O4-C5 180°; C2-O4-C5-C6 -73°; O4-C5-C6-C7 -171°; C5-C6-C7-O8 27°; C6-C7-O9-H23 -177° | 0.48 |
| 4 | C1-C2-O4-C5 180°; C2-O4-C5-C6 80°; O4-C5-C6-C7 53°; C5-C6-C7-O8 -130°; C6-C7-O9-H23 180° | 1.15 |
| 5 | C1-C2-O4-C5 -177°; C2-O4-C5-C6 111°; O4-C5-C6-C7 178°; C5-C6-C7-O8 25°; C6-C7-O9-H23 -177° | 1.28 |

C=C/C=C/C=C/C(N)=O

| conformer | shape | relative energy (kcal/mol) |
| --- | --- | --- |
| 1 | C1-C2-C3-C4 179°; C3-C4-C5-C6 179°; C5-C6-C7-N8 179°; C6-C7-N8-H17 176° | 0.00 |
| 2 | C1-C2-C3-C4 -180°; C3-C4-C5-C6 -179°; C5-C6-C7-N8 21°; C6-C7-N8-H17 25° | 1.46 |
| 3 | C1-C2-C3-C4 -28°; C3-C4-C5-C6 -180°; C5-C6-C7-N8 179°; C6-C7-N8-H17 178° | 3.11 |
| 4 | C1-C2-C3-C4 -180°; C3-C4-C5-C6 25°; C5-C6-C7-N8 180°; C6-C7-N8-H17 8° | 3.21 |

18
C=C/C=C/C=C/C(N)=O conformer 1, 0.00 kcal/mol
C 1.88 2.07 -3.22
C 0.99 1.93 -2.23
C 0.90 0.75 -1.40
C 0.01 0.61 -0.40
C -0.07 -0.57 0.42
C -0.94 -0.73 1.43
C -0.94 -1.99 2.22
N -1.86 -2.02 3.23
O -0.18 -2.92 2.01
H 2.60 1.29 -3.44
H 1.92 2.97 -3.82
H 0.28 2.73 -2.03
H 1.60 -0.05 -1.60
H -0.69 1.42 -0.19
H 0.62 -1.39 0.22
H -1.64 0.05 1.69
H -1.94 -2.87 3.76
H -2.53 -1.29 3.36

18
C=C/C=C/C=C/C(N)=O conformer 2, 1.46 kcal/mol
C -3.58 2.02 -0.20
C -2.69 1.16 -0.72
C -1.43 0.84 -0.09
C -0.53 -0.01 -0.61
C 0.73 -0.33 0.03
C 1.65 -1.15 -0.50
C 2.96 -1.46 0.11
N 3.10 -1.23 1.45
O 3.89 -1.86 -0.57
H -4.51 2.24 -0.70
H -3.39 2.52 0.74
H -2.90 0.68 -1.66
H -1.21 1.32 0.86
H -0.73 -0.49 -1.56
H 0.93 0.17 0.98
H 1.49 -1.61 -1.47
H 2.28 -1.24 2.03
H 3.95 -1.56 1.86

18
C=C/C=C/C=C/C(N)=O conformer 3, 3.11 kcal/mol
C -3.57 -0.87 -0.84
C -3.25 0.20 -0.10
C -1.90 0.71 0.09
C -0.78 -0.03 0.04
C 0.54 0.53 0.21
C 1.68 -0.19 0.17
C 2.99 0.48 0.36
N 4.06 -0.35 0.33
O 3.11 1.68 0.53
H -2.82 -1.43 -1.38
H -4.59 -1.20 -0.93
H -4.05 0.76 0.37
H -1.80 1.77 0.30
H -0.85 -1.11 -0.11
H 0.63 1.60 0.38
H 1.65 -1.26 0.01
H 4.98 0.04 0.42
H 3.96 -1.33 0.14

18
C=C/C=C/C=C/C(N)=O conformer 4, 3.21 kcal/mol
C 3.55 -1.55 0.13
C 2.28 -1.87 -0.16
C 1.16 -0.99 0.05
C -0.11 -1.32 -0.24
C -1.27 -0.45 -0.06
C -1.24 0.89 -0.06
C -2.50 1.65 0.15
N -2.35 3.00 0.14
O -3.58 1.12 0.34
H 3.79 -0.58 0.55
H 4.36 -2.23 -0.04
H 2.07 -2.85 -0.58
H 1.37 -0.01 0.47
H -0.31 -2.32 -0.61
H -2.24 -0.92 0.06
H -0.33 1.43 -0.24
H -1.48 3.43 -0.12
H -3.17 3.57 0.21

C=C/C=C\C=C/C(N)=O

| conformer | shape | relative energy (kcal/mol) |
| --- | --- | --- |
| 1 | C1-C2-C3-C4 -180°; C3-C4-C5-C6 180°; C5-C6-C7-N8 179°; C6-C7-N8-H17 177° | 0.00 |
| 2 | C1-C2-C3-C4 179°; C3-C4-C5-C6 174°; C5-C6-C7-N8 -38°; C6-C7-N8-H17 -169° | 1.72 |
| 3 | C1-C2-C3-C4 41°; C3-C4-C5-C6 -171°; C5-C6-C7-N8 -179°; C6-C7-N8-H17 -9° | 2.82 |

18
C=C/C=C\C=C/C(N)=O conformer 1, 0.00 kcal/mol
C 0.26 -3.86 -0.99
C 0.02 -2.55 -0.83
C 0.70 -1.74 0.16
C 0.52 -0.42 0.40
C -0.42 0.41 -0.32
C -0.65 1.72 -0.12
C 0.02 2.58 0.89
N -0.38 3.89 0.85
O 0.87 2.20 1.68
H 0.99 -4.36 -0.38
H -0.26 -4.44 -1.73
H -0.72 -2.08 -1.47
H 1.43 -2.27 0.76
H 1.10 0.05 1.17
H -1.00 -0.06 -1.10
H -1.38 2.21 -0.75
H -0.00 4.52 1.53
H -1.11 4.20 0.24

18
C=C/C=C\C=C/C(N)=O conformer 2, 1.72 kcal/mol
C -1.66 -1.91 -2.80
C -0.81 -1.39 -1.90
C -1.26 -0.65 -0.74
C -0.49 -0.10 0.22
C 0.96 -0.21 0.28
C 1.78 0.41 1.15
C 1.42 1.37 2.23
N 0.42 2.26 1.96
O 1.98 1.34 3.30
H -2.73 -1.79 -2.69
H -1.30 -2.46 -3.66
H 0.26 -1.52 -2.05
H -2.34 -0.52 -0.66
H -0.98 0.44 1.02
H 1.43 -0.89 -0.42
H 2.83 0.16 1.15
H 0.30 3.00 2.63
H 0.18 2.46 1.00

18
C=C/C=C\C=C/C(N)=O conformer 3, 2.82 kcal/mol
C -0.04 1.59 -2.64
C -1.28 1.48 -2.14
C -1.75 0.42 -1.25
C -1.10 -0.11 -0.19
C 0.18 0.37 0.30
C 0.96 -0.21 1.23
C 0.68 -1.51 1.89
N 1.62 -1.87 2.82
O -0.29 -2.21 1.67
H 0.22 2.39 -3.31
H 0.72 0.86 -2.40
H -2.03 2.19 -2.47
H -2.74 0.04 -1.45
H -1.55 -0.92 0.35
H 0.52 1.32 -0.10
H 1.86 0.30 1.53
H 2.48 -1.36 2.91
H 1.54 -2.77 3.24

CC(=O)C[N@@]1C[C@@H]1C#N

| conformer | shape | relative energy (kcal/mol) |
| --- | --- | --- |
| 1 | C1-C2-C4-N5 -26°; C2-C4-N5-C6 -155° | 0.00 |
| 2 | C1-C2-C4-N5 35°; C2-C4-N5-C6 91° | 0.36 |
| 3 | C1-C2-C4-N5 58°; C2-C4-N5-C6 88° | 0.54 |
| 4 | C1-C2-C4-N5 163°; C2-C4-N5-C6 79° | 0.94 |

17
CC(=O)C[N@@]1C[C@@H]1C#N conformer 1, 0.00 kcal/mol
C 0.88 0.04 2.04
C 0.85 1.18 1.07
O 1.67 2.08 1.09
C -0.27 1.22 0.05
N -0.79 -0.11 -0.25
C -1.42 -0.25 -1.54
C -0.06 -0.80 -1.31
C 0.15 -2.22 -1.12
N 0.33 -3.35 -0.97
H -0.10 -0.09 2.51
H 1.09 -0.89 1.51
H 1.64 0.22 2.79
H 0.09 1.75 -0.84
H -1.09 1.81 0.48
H -2.26 -0.93 -1.58
H -1.48 0.62 -2.18
H 0.77 -0.28 -1.77

17
CC(=O)C[N@@]1C[C@@H]1C#N conformer 2, 0.36 kcal/mol
C -1.06 -2.17 0.22
C -0.90 -1.33 -1.02
O -0.97 -1.78 -2.14
C -0.68 0.16 -0.83
N 0.11 0.44 0.36
C 1.55 0.50 0.14
C 0.76 1.75 0.35
C 0.82 2.45 1.61
N 0.88 3.03 2.61
H -1.33 -3.18 -0.07
H -1.82 -1.73 0.87
H -0.13 -2.17 0.79
H -1.66 0.63 -0.70
H -0.23 0.56 -1.75
H 2.16 0.13 0.95
H 1.91 0.32 -0.86
H 0.60 2.38 -0.52

17
CC(=O)C[N@@]1C[C@@H]1C#N conformer 3, 0.54 kcal/mol
C 1.58 -0.09 1.96
C 1.74 0.26 0.50
O 2.56 1.05 0.10
C 0.80 -0.43 -0.47
N -0.58 -0.14 -0.10
C -1.11 1.08 -0.69
C -1.52 -0.26 -1.21
C -2.82 -0.80 -0.89
N -3.87 -1.22 -0.65
H 0.54 0.02 2.26
H 2.23 0.54 2.56
H 1.85 -1.14 2.10
H 1.05 -0.09 -1.48
H 0.95 -1.51 -0.41
H -1.80 1.63 -0.07
H -0.46 1.66 -1.32
H -1.13 -0.55 -2.18

17
CC(=O)C[N@@]1C[C@@H]1C#N conformer 4, 0.94 kcal/mol
C -1.94 1.96 0.94
C -1.43 0.72 0.25
O -2.14 0.01 -0.42
C 0.05 0.43 0.43
N 0.37 -0.94 0.09
C 0.47 -1.22 -1.33
C 1.70 -1.13 -0.48
C 2.41 -2.32 -0.08
N 3.00 -3.26 0.22
H -1.24 2.79 0.80
H -2.92 2.22 0.56
H -2.00 1.77 2.01
H 0.58 1.17 -0.20
H 0.34 0.63 1.46
H 0.11 -2.19 -1.63
H 0.30 -0.40 -2.02
H 2.33 -0.25 -0.61

CS[C@@H](C)CCC(=O)O

| conformer | shape | relative energy (kcal/mol) |
| --- | --- | --- |
| 1 | C1-S2-C3-C4 72°; S2-C3-C5-C6 65°; C3-C5-C6-C7 68°; C5-C6-C7-O8 7°; C6-C7-O9-H21 -179° | 0.00 |
| 2 | C1-S2-C3-C4 -65°; S2-C3-C5-C6 56°; C3-C5-C6-C7 68°; C5-C6-C7-O8 7°; C6-C7-O9-H21 -179° | 0.19 |
| 3 | C1-S2-C3-C4 173°; S2-C3-C5-C6 -62°; C3-C5-C6-C7 169°; C5-C6-C7-O8 -9°; C6-C7-O9-H21 178° | 0.70 |
| 4 | C1-S2-C3-C4 -66°; S2-C3-C5-C6 58°; C3-C5-C6-C7 -178°; C5-C6-C7-O8 5°; C6-C7-O9-H21 -179° | 0.70 |
| 5 | C1-S2-C3-C4 68°; S2-C3-C5-C6 -62°; C3-C5-C6-C7 -180°; C5-C6-C7-O8 1°; C6-C7-O9-H21 -180° | 1.52 |

C=CONc1cc(C(=O)c2ccccc2)cc2n[nH]nc12

| conformer | shape | relative energy (kcal/mol) |
| --- | --- | --- |
| 1 | C1-C2-O3-N4 -2°; C2-O3-N4-C5 107°; O3-N4-C5-C6 -28°; C6-C7-C8-O9 25°; C7-C8-C10-C11 36° | 0.00 |
| 2 | C1-C2-O3-N4 -4°; C2-O3-N4-C5 104°; O3-N4-C5-C6 -28°; C6-C7-C8-O9 147°; C7-C8-C10-C11 153° | 0.23 |
| 3 | C1-C2-O3-N4 -169°; C2-O3-N4-C5 110°; O3-N4-C5-C6 -27°; C6-C7-C8-O9 26°; C7-C8-C10-C11 -149° | 0.85 |